**Isomers, calculated (gas phase, 298.15 K)**

**C10H11FO3 (±0.6 kcal/mol)**

isomer,ΔH relative to the lowest isomer listed (kcal/mol)
O=C(CCF)OCOc1ccccc1,16.9
COc1ccc([C@H](F)CC(=O)O)cc1,8.2
O=C(COc1ccccc1)C[C@H](O)F,20.7
CO[C@H](O)C(=O)Cc1ccc(F)cc1,24.0
O=C(O)[C@H](CCF)Oc1ccccc1,11.4
COc1ccc(COC(=O)CF)cc1,24.1
O=C(O)[C@H](CO)Cc1ccc(F)cc1,0.0
COc1ccc(C[C@H](F)C(=O)O)cc1,11.3

**C6H9ClOS (±0.19 kcal/mol)**

isomer,ΔH relative to the lowest isomer listed (kcal/mol)
CS/C=C\[C@H](C=O)CCl,0.0
CS/C=C/[C@H](C=O)CCl,1.1

**C5H9N5Si (±0.5 kcal/mol)**

isomer,ΔH relative to the lowest isomer listed (kcal/mol)
C[Si](C)(C)n1nnc(C#N)n1,0.0
C[Si](C)(CC#N)c1nnn[nH]1,9.6

**C14H23NO2S2 (±0.3 kcal/mol)**

isomer,ΔH relative to the lowest isomer listed (kcal/mol)
O=S(=O)(N[C@H]1C[C@@H]2CSC[C@H]3CCC[C@]23C1)C1CC1,18.1
O=S(=O)(N[C@H]1C[C@@H]2CSC[C@H]3CCC[C@@]23C1)C1CC1,0.0
O=S(=O)(N[C@H]1C[C@H]2CSC[C@@H]3CCC[C@]32C1)C1CC1,18.3
O=S(=O)(N[C@H]1C[C@H]2CSC[C@@H]3CCC[C@@]32C1)C1CC1,1.8